**Conformers of CC(C)c1cccc(CC2CCC2)c1 (computed, isolated molecules, atoms numbered as in the SMILES, hydrogens last, machine-learned potential, ±0.1 kcal/mol)**

{"conformer": "1", "shape": "C1-C2-C4-C5 -114°; C7-C8-C9-C10 -78°; C8-C9-C10-C11 -67°", "energy_above_the_lowest_kcal_per_mol": 0.00}
{"conformer": "2", "shape": "C1-C2-C4-C5 118°; C7-C8-C9-C10 -95°; C8-C9-C10-C11 69°", "energy_above_the_lowest_kcal_per_mol": 0.06}
{"conformer": "3", "shape": "C1-C2-C4-C5 -62°; C7-C8-C9-C10 -84°; C8-C9-C10-C11 -69°", "energy_above_the_lowest_kcal_per_mol": 0.07}
{"conformer": "4", "shape": "C1-C2-C4-C5 62°; C7-C8-C9-C10 95°; C8-C9-C10-C11 -69°", "energy_above_the_lowest_kcal_per_mol": 0.09}
{"conformer": "5", "shape": "C1-C2-C4-C5 -118°; C7-C8-C9-C10 -89°; C8-C9-C10-C11 -54°", "energy_above_the_lowest_kcal_per_mol": 0.32}